Electron affinities of radicals, computed (gas phase, 298.15 K, from a machine-learned potential, ±0.02 eV):

{"radical": "COc1cccc(C(=O)[N]CC(C)C)c1", "anion": "COc1cccc(C(=O)[N-]CC(C)C)c1", "electron_affinity_ev": 2.952}
{"radical": "C[C](C)C(=O)C=CC(N)O", "anion": "C[C-](C)C(=O)C=CC(N)O", "electron_affinity_ev": 2.234}
{"radical": "CC(C)C(=O)C=CC([NH])O", "anion": "CC(C)C(=O)C=CC([NH-])O", "electron_affinity_ev": 2.043}
{"radical": "CC(C)C(=O)C=CC(N)[O]", "anion": "CC(C)C(=O)C=CC(N)[O-]", "electron_affinity_ev": 2.684}